Computed electron affinities of radicals (isolated molecules, 298.15 K, machine-learned potential, ±0.5 kcal/mol)

radical: anion, electron affinity (kcal/mol)
[CH2]C(=O)OC(CN)C[Si](C)(C)C: [CH2-]C(=O)OC(CN)C[Si](C)(C)C, 47.4
CC(=O)OC(C[NH])C[Si](C)(C)C: CC(=O)OC(C[NH-])C[Si](C)(C)C, 29.0
[CH2]C(=O)NC1CCCC(C(C)(C)C)C1: [CH2-]C(=O)NC1CCCC(C(C)(C)C)C1, 36.5
CC(=O)[N]C1CCCC(C(C)(C)C)C1: CC(=O)[N-]C1CCCC(C(C)(C)C)C1, 63.2
[C]#Cc1c[nH]c2cc(Cl)ccc12: [C-]#Cc1c[nH]c2cc(Cl)ccc12, 68.0
C#CC1=C[N]c2cc(Cl)ccc21: C#Cc1c[n-]c2cc(Cl)ccc12, 66.8